**Bond dissociation enthalpies, computed (gas phase, 298.15 K, ±0.02 eV)**

**COC(=O)C1CC(O)C(=O)O1**

bond,radicals formed,bond dissociation enthalpy (eV)
C-H,COC(=O)C1C[C](O)C(=O)O1 + [H],3.719
C-C,CO[C]=O + O=C1O[CH]CC1O,3.877
C-O,[CH3] + [O]C(=O)C1CC(O)C(=O)O1,3.916
C-H,COC(=O)[C]1CC(O)C(=O)O1 + [H],3.918
C-O,COC(=O)C1C[CH]C(=O)O1 + [OH],3.919
C-H,[CH2]OC(=O)C1CC(O)C(=O)O1 + [H],4.341
C-O,C[O] + O=[C]C1CC(O)C(=O)O1,4.382
C-H,COC(=O)C1[CH]C(O)C(=O)O1 + [H],4.412
O-H,COC(=O)C1CC([O])C(=O)O1 + [H],4.719

**COC(=O)C1CC(O)OC1=O**

bond,radicals formed,bond dissociation enthalpy (eV)
C-C,CO[C]=O + O=C1[CH]CC(O)O1,3.826
C-O,[CH3] + [O]C(=O)C1CC(O)OC1=O,3.970
C-H,COC(=O)[C]1CC(O)OC1=O + [H],4.111
C-H,[CH2]OC(=O)C1CC(O)OC1=O + [H],4.361
C-H,COC(=O)C1C[C](O)OC1=O + [H],4.373
C-H,COC(=O)C1[CH]C(O)OC1=O + [H],4.403
C-O,COC(=O)C1C[CH]OC1=O + [OH],4.464
C-O,C[O] + O=[C]C1CC(O)OC1=O,4.501
O-H,COC(=O)C1CC([O])OC1=O + [H],4.727